Electron affinities of radicals (computed, isolated molecules, 298.15 K, ±0.5 kcal/mol)

{"radical": "[O]OCC=CC1CCC1", "anion": "[O-]OCC=CC1CCC1", "electron_affinity_kcal_per_mol": 30.3}
{"radical": "NCC=CCO[O]", "anion": "NCC=CCO[O-]", "electron_affinity_kcal_per_mol": 32.3}
{"radical": "[O]OCC=CC1CO1", "anion": "[O-]OCC=CC1CO1", "electron_affinity_kcal_per_mol": 33.6}
{"radical": "CP(C)C=CCO[O]", "anion": "CP(C)C=CCO[O-]", "electron_affinity_kcal_per_mol": 35.7}
{"radical": "[O]OCC=CBr", "anion": "[O-]OCC=CBr", "electron_affinity_kcal_per_mol": 38.4}
{"radical": "N#CCC=CCO[O]", "anion": "N#CCC=CCO[O-]", "electron_affinity_kcal_per_mol": 38.6}
{"radical": "NC(=O)C=CCO[O]", "anion": "NC(=O)C=CCO[O-]", "electron_affinity_kcal_per_mol": 40.1}
{"radical": "CS(=O)C=CCO[O]", "anion": "CS(=O)C=CCO[O-]", "electron_affinity_kcal_per_mol": 41.4}
{"radical": "[O]OCC=CC(F)F", "anion": "[O-]OCC=CC(F)F", "electron_affinity_kcal_per_mol": 43.0}
{"radical": "[O]OCC=CC=O", "anion": "O=CC=CCO[O-]", "electron_affinity_kcal_per_mol": 43.2}
{"radical": "[O]OCC=CCCO", "anion": "[O-]OCC=CCCO", "electron_affinity_kcal_per_mol": 47.4}
{"radical": "N#C[CH]C=CCOO", "anion": "N#C[CH-]C=CCOO", "electron_affinity_kcal_per_mol": 51.2}
{"radical": "[CH2]S(=O)C=CCOO", "anion": "[CH2-]S(=O)C=CCOO", "electron_affinity_kcal_per_mol": 52.9}
{"radical": "[O]C=CCOO", "anion": "[O-]C=CCOO", "electron_affinity_kcal_per_mol": 58.4}
{"radical": "[O]CCC=CCOO", "anion": "[O-]CCC=CCOO", "electron_affinity_kcal_per_mol": 66.3}
{"radical": "[NH]C(=O)C=CCOO", "anion": "[NH-]C(=O)C=CCOO", "electron_affinity_kcal_per_mol": 75.4}